**Bonds broken and formed, computed (gas phase, 298.15 K, bond dissociation enthalpies in kJ/mol, machine-learned potential, ±2 kJ/mol)**

CP(C)CS(C)(=O)=O + hydrogen chloride, Cl -> CS(=O)(=O)CCl + CPC
Broken: C-P in CP(C)CS(C)(=O)=O 323.4, Cl-H in hydrogen chloride, Cl 431.1
Formed: C-Cl in CS(=O)(=O)CCl 344.8, P-H in CPC 335.3
ΔH = 754.5 - 680.1 = 74.4 kJ/mol

Nc1cccc2ccc(S)cc12 + chloromethane, CCl -> methane, C + Nc1cccc2cc(Cl)c(S)cc12
Broken: H-C in Nc1cccc2ccc(S)cc12 472.6, C-Cl in chloromethane, CCl 349.7
Formed: H-C in methane, C 438.0, C-Cl in Nc1cccc2cc(Cl)c(S)cc12 404.8
ΔH = 822.3 - 842.8 = -20.5 kJ/mol

C#CCC(CC=O)OC(F)(F)F + ammonia, N -> NCC=O + C#CCCOC(F)(F)F
Broken: C-C in C#CCC(CC=O)OC(F)(F)F 346.5, N-H in ammonia, N 448.6
Formed: C-N in NCC=O 331.9, C-H in C#CCCOC(F)(F)F 418.5
ΔH = 795.1 - 750.4 = 44.7 kJ/mol

CSC1CCCN1C + hydrogen chloride, Cl -> CN1CCCC1Cl + methanethiol, CS
Broken: C-S in CSC1CCCN1C 278.0, Cl-H in hydrogen chloride, Cl 431.1
Formed: C-Cl in CN1CCCC1Cl 347.6, S-H in methanethiol, CS 360.3
ΔH = 709.1 - 707.9 = 1.2 kJ/mol

C=Cc1ccc(CO)[nH]1 + chlorine, ClCl -> C=Cc1[nH]c(CO)cc1Cl + hydrogen chloride, Cl
Broken: C-H in C=Cc1ccc(CO)[nH]1 499.8, Cl-Cl in chlorine, ClCl 242.0
Formed: C-Cl in C=Cc1[nH]c(CO)cc1Cl 427.3, H-Cl in hydrogen chloride, Cl 431.1
ΔH = 741.8 - 858.4 = -116.6 kJ/mol